# Computed enthalpies of isomers of C18H31NO3S (gas phase, 298.15 K, ±1.4 kJ/mol)

isomer                                                            ΔH relative to the lowest isomer listed (kJ/mol)
CCO[C@@H]1CCC[C@H](NC(=O)[C@@H]2CCC[C@@H]3CS[C@@H](O)C[C@H]32)C1  0
CCO[C@@H]1CCC[C@@H](NC(=O)[C@H]2CCC[C@H]3CS[C@H](O)C[C@@H]32)C1   0
CCO[C@@H]1CCC[C@H](NC(=O)[C@@H]2CCC[C@@H]3CS[C@H](O)C[C@@H]32)C1  27
CCO[C@@H]1CCC[C@@H](NC(=O)[C@H]2CCC[C@H]3CS[C@H](O)C[C@H]32)C1    36